# Vibrations of CC(=O)c1cnc(Oc2cccc3cccnc23)c(C)n1, C16H13N3O2 (calculated, gas phase, harmonic)

Harmonic vibrations (cm^-1): 24, 31, 50, 53, 92, 133, 134, 135, 170, 175, 185, 216, 256, 270, 344, 362, 385, 427, 459, 466, 473, 490, 531, 535, 543, 567, 587, 597, 626, 639, 657, 690, 732, 767, 789, 799, 821, 824, 852, 902, 918, 952, 963, 970, 983, 985, 1000, 1006, 1043, 1044, 1061, 1072, 1099, 1142, 1150, 1184, 1203, 1230, 1243, 1268, 1270, 1314, 1343, 1347, 1398, 1406, 1409, 1422, 1440, 1453, 1461, 1466, 1475, 1485, 1498, 1506, 1540, 1596, 1622, 1626, 1642, 1673, 1751, 3048, 3056, 3114, 3128, 3157, 3166, 3170, 3183, 3184, 3202, 3211, 3214, 3216
Zero-point energy: 163.7 kcal/mol
Entropy at 298.15 K (vibrations below 60 cm^-1 counted as 60): 562.9 J/(mol K)
Rotational constants (GHz): 0.609, 0.186, 0.172